Calculated positions (Å), a relaxed molecule. Atoms in the order of the SMILES, hydrogens last

## C=CC/C(CBr)=N/O

C4=N7 Z: C5 and O8 on the same side

atom x y z
C1 2.596 0.361 0.011
C2 1.544 0.069 -0.752
C3 0.242 0.815 -0.707
C4 -0.869 -0.045 -0.172
C5 -0.817 -0.476 1.253
Br6 -1.382 1.008 2.392
N7 -1.803 -0.358 -0.989
O8 -2.790 -1.149 -0.387
H9 3.512 -0.208 -0.055
H10 2.567 1.182 0.716
H11 1.599 -0.761 -1.448
H12 0.345 1.693 -0.067
H13 -0.045 1.146 -1.704
H14 0.199 -0.704 1.556
H15 -1.490 -1.295 1.465
H16 -3.408 -1.280 -1.109